Calculated electron affinities of radicals (isolated molecules, 298.15 K, machine-learned potential, ±0.5 kcal/mol)

radical: anion | electron affinity (kcal/mol)
C#CCC([CH]C=O)=NC: C#CCC([CH-]C=O)=NC | 60.3
[C]#CCC(CC=O)=NC: [C-]#CCC(CC=O)=NC | 78.9